Enthalpies of homolysis (calculated, isolated molecules, 298.15 K, ±0.02 eV)

**CC(=O)CCC=C=CC(F)F**

bond: radicals formed; enthalpy of homolysis (eV)
C-C: [CH2]C(C)=O + [CH2]C=C=CC(F)F; 3.214
C-C: [CH2]CC(C)=O + [CH]=C=CC(F)F; 3.604
C-C: [CH]=C=CCCC(C)=O + F[CH]F; 3.692
C-C: C[C]=O (acetyl radical) + [CH2]CC=C=CC(F)F; 3.735
C-C: [CH3] (methyl radical) + O=[C]CCC=C=CC(F)F; 3.748
C-H: CC(=O)C[CH]C=C=CC(F)F + [H] (hydrogen atom); 3.828
C-H: CC(=O)CC[C]=C=CC(F)F + [H] (hydrogen atom); 3.939
C-H: CC(=O)[CH]CC=C=CC(F)F + [H] (hydrogen atom); 4.072
C-H: CC(=O)CCC=C=[C]C(F)F + [H] (hydrogen atom); 4.094
C-H: CC(=O)CCC=C=C[C](F)F + [H] (hydrogen atom); 4.216
C-H: [CH2]C(=O)CCC=C=CC(F)F + [H] (hydrogen atom); 4.251
C-F: CC(=O)CCC=C=C[CH]F + [F] (fluorine atom); 4.744

**CC(=O)CCC=C=CCF**

C-C: [CH2]C(C)=O + [CH2]C=C=CCF; 3.210
C-C: [CH]=C=CCCC(C)=O + [CH2]F; 3.562
C-C: [CH2]CC(C)=O + [CH]=C=CCF; 3.563
C-C: C[C]=O (acetyl radical) + [CH2]CC=C=CCF; 3.742
C-C: [CH3] (methyl radical) + O=[C]CCC=C=CCF; 3.747
C-H: CC(=O)C[CH]C=C=CCF + [H] (hydrogen atom); 3.826
C-H: CC(=O)CCC=C=C[CH]F + [H] (hydrogen atom); 3.832
C-H: CC(=O)CC[C]=C=CCF + [H] (hydrogen atom); 3.910
C-H: CC(=O)CCC=C=[C]CF + [H] (hydrogen atom); 3.960
C-H: CC(=O)[CH]CC=C=CCF + [H] (hydrogen atom); 4.073
C-H: [CH2]C(=O)CCC=C=CCF + [H] (hydrogen atom); 4.199
C-F: [CH2]C=C=CCCC(C)=O + [F] (fluorine atom); 4.336

**CC(=O)NCC=C=CCCl**

C-Cl: [CH2]C=C=CCNC(C)=O + [Cl] (chlorine atom); 3.092
C-C: [CH2]NC(C)=O + [CH]=C=CCCl; 3.162
C-C: [CH]=C=CCNC(C)=O + [CH2]Cl; 3.376
C-H: CC(=O)N[CH]C=C=CCCl + [H] (hydrogen atom); 3.437
C-N: CC([NH])=O + [CH2]C=C=CCCl; 3.593
C-H: CC(=O)NCC=C=C[CH]Cl + [H] (hydrogen atom); 3.765
C-C: [CH3] (methyl radical) + O=[C]NCC=C=CCCl; 3.850
C-H: CC(=O)NC[C]=C=CCCl + [H] (hydrogen atom); 3.894
C-H: CC(=O)NCC=C=[C]CCl + [H] (hydrogen atom); 3.926
C-N: C[C]=O (acetyl radical) + [NH]CC=C=CCCl; 4.197
C-H: [CH2]C(=O)NCC=C=CCCl + [H] (hydrogen atom); 4.269
N-H: CC(=O)[N]CC=C=CCCl + [H] (hydrogen atom); 4.705

**CC(=O)OC=C=CCc1cccs1**

C-C: [CH]=C=COC(C)=O + [CH2]c1cccs1; 2.718
C-O: CC([O])=O + [CH]=C=CCc1cccs1; 3.255
C-O: C[C]=O (acetyl radical) + [O]C=C=CCc1cccs1; 3.259
C-H: CC(=O)OC=C=C[CH]c1cccs1 + [H] (hydrogen atom); 3.370
C-H: CC(=O)OC=C=[C]Cc1cccs1 + [H] (hydrogen atom); 3.770
C-C: [CH2]C=C=COC(C)=O + [c]1cccs1; 4.095
C-C: [CH3] (methyl radical) + O=[C]OC=C=CCc1cccs1; 4.113
C-H: [CH2]C(=O)OC=C=CCc1cccs1 + [H] (hydrogen atom); 4.262
C-H: CC(=O)O[C]=C=CCc1cccs1 + [H] (hydrogen atom); 4.343
C-H: CC(=O)OC=C=CCc1c[c]cs1 + [H] (hydrogen atom); 5.002
C-H: CC(=O)OC=C=CCc1[c]ccs1 + [H] (hydrogen atom); 5.004
C-H: CC(=O)OC=C=CCc1cc[c]s1 + [H] (hydrogen atom); 5.098

**CC(=O)OCC=C=CC(=O)O**

C-O: CC([O])=O + [CH2]C=C=CC(=O)O; 3.270
C-C: [CH2]OC(C)=O + [CH]=C=CC(=O)O; 3.362
C-C: [CH]=C=CCOC(C)=O + O=[C]O; 3.581
C-H: CC(=O)O[CH]C=C=CC(=O)O + [H] (hydrogen atom); 3.720
C-H: CC(=O)OC[C]=C=CC(=O)O + [H] (hydrogen atom); 3.864
C-H: CC(=O)OCC=C=[C]C(=O)O + [H] (hydrogen atom); 4.053
C-C: [CH3] (methyl radical) + O=[C]OCC=C=CC(=O)O; 4.123
C-H: [CH2]C(=O)OCC=C=CC(=O)O + [H] (hydrogen atom); 4.293
C-O: C[C]=O (acetyl radical) + [O]CC=C=CC(=O)O; 4.349
C-O: CC(=O)OCC=C=C[C]=O + [OH] (hydroxyl radical); 4.715
O-H: CC(=O)OCC=C=CC([O])=O + [H] (hydrogen atom); 4.754

**CC(=O)OCC=C=CCC#N**

C-C: [CH]=C=CCOC(C)=O + [CH2]C#N; 3.101
C-O: CC([O])=O + [CH2]C=C=CCC#N; 3.270
C-C: [CH2]OC(C)=O + [CH]=C=CCC#N; 3.419
C-H: CC(=O)OCC=C=C[CH]C#N + [H] (hydrogen atom); 3.568
C-H: CC(=O)O[CH]C=C=CCC#N + [H] (hydrogen atom); 3.704
C-H: CC(=O)OC[C]=C=CCC#N + [H] (hydrogen atom); 3.945
C-H: CC(=O)OCC=C=[C]CC#N + [H] (hydrogen atom); 3.946
C-C: [CH3] (methyl radical) + N#CCC=C=CCO[C]=O; 4.113
C-H: [CH2]C(=O)OCC=C=CCC#N + [H] (hydrogen atom); 4.276
C-O: C[C]=O (acetyl radical) + N#CCC=C=CC[O]; 4.345
C-C: [CH2]C=C=CCOC(C)=O + [C]#N; 4.620